## Calculated reaction thermochemistry (isolated molecules, 298.15 K, from a machine-learned potential, ±3 kJ/mol)

reaction	type	heat of reaction (kJ/mol)	Gibbs energy of reaction (kJ/mol)
CCC(=O)Nc1cccc(C(=O)O)c1 -> CCC(=O)Nc1ccccc1 + carbon dioxide, O=C=O	loss of carbon dioxide	-15	-61
CCC(=O)Nc1cccc(C(=O)O)c1 + chlorine, ClCl -> O=C(CCCl)Nc1cccc(C(=O)O)c1 + hydrogen chloride, Cl	chlorination of a saturated carbon	-117	-112